Bond dissociation enthalpies (calculated, isolated molecules, 298.15 K, ±0.02 eV):

C=Cc1ccc2c(C(C)(C)C)c[nH]c2c1

bond: radicals formed; bond dissociation enthalpy (eV)
C-H: C=Cc1ccc2c(C(C)(C)C)[c][nH]c2c1 + [H]; 5.133
C-C: [CH]=C + CC(C)(C)c1c[nH]c2c[c]ccc12; 5.037
C-H: C=Cc1[c]cc2c(C(C)(C)C)c[nH]c2c1 + [H]; 4.907
C-H: C=Cc1[c]c2[nH]cc(C(C)(C)C)c2cc1 + [H]; 4.900
C-H: C=Cc1c[c]c2c(C(C)(C)C)c[nH]c2c1 + [H]; 4.852
C-H: [CH]=Cc1ccc2c(C(C)(C)C)c[nH]c2c1 + [H]; 4.803
C-C: C=Cc1ccc2[c]c[nH]c2c1 + C[C](C)C; 4.613
C-H: C=[C]c1ccc2c(C(C)(C)C)c[nH]c2c1 + [H]; 4.453
C-H: [CH2]C(C)(C)c1c[nH]c2cc(C=C)ccc12 + [H]; 4.421
N-H: C=Cc1ccc2c(c1)[N]C=C2C(C)(C)C + [H]; 3.859
C-C: C=Cc1ccc2c([C](C)C)c[nH]c2c1 + [CH3]; 3.335

C=Cc1ccc2c(C(C)=O)c[nH]c2c1

C-H: C=Cc1ccc2c(C(C)=O)[c][nH]c2c1 + [H]; 5.148
C-C: [CH]=C + CC(=O)c1c[nH]c2c[c]ccc12; 5.031
C-H: C=Cc1[c]c2[nH]cc(C(C)=O)c2cc1 + [H]; 4.911
C-H: C=Cc1[c]cc2c(C(C)=O)c[nH]c2c1 + [H]; 4.900
C-H: C=Cc1c[c]c2c(C(C)=O)c[nH]c2c1 + [H]; 4.892
C-H: [CH]=Cc1ccc2c(C(C)=O)c[nH]c2c1 + [H]; 4.801
C-C: C=Cc1ccc2[c]c[nH]c2c1 + C[C]=O; 4.659
C-H: C=[C]c1ccc2c(C(C)=O)c[nH]c2c1 + [H]; 4.459
C-H: [CH2]C(=O)c1c[nH]c2cc(C=C)ccc12 + [H]; 4.190
N-H: C=Cc1ccc2c(c1)[N]C=C2C(C)=O + [H]; 3.978
C-C: C=Cc1ccc2c([C]=O)c[nH]c2c1 + [CH3]; 3.645

C=Cc1ccc2c(C(C)C)c[nH]c2c1

C-H: C=Cc1ccc2c(C(C)C)[c][nH]c2c1 + [H]; 5.168
C-C: [CH]=C + CC(C)c1c[nH]c2c[c]ccc12; 5.023
C-H: C=Cc1[c]c2[nH]cc(C(C)C)c2cc1 + [H]; 4.912
C-H: C=Cc1[c]cc2c(C(C)C)c[nH]c2c1 + [H]; 4.874
C-H: C=Cc1c[c]c2c(C(C)C)c[nH]c2c1 + [H]; 4.857
C-H: [CH]=Cc1ccc2c(C(C)C)c[nH]c2c1 + [H]; 4.808
C-C: C=Cc1ccc2[c]c[nH]c2c1 + C[CH]C; 4.675
C-H: C=[C]c1ccc2c(C(C)C)c[nH]c2c1 + [H]; 4.439
C-H: [CH2]C(C)c1c[nH]c2cc(C=C)ccc12 + [H]; 4.396
N-H: C=Cc1ccc2c(c1)[N]C=C2C(C)C + [H]; 3.855
C-H: C=Cc1ccc2c([C](C)C)c[nH]c2c1 + [H]; 3.767
C-C: C=Cc1ccc2c([CH]C)c[nH]c2c1 + [CH3]; 3.293

C=Cc1ccc2c(C(N)=O)c[nH]c2c1

C-H: C=Cc1ccc2c(C(N)=O)[c][nH]c2c1 + [H]; 5.144
C-C: [CH]=C + NC(=O)c1c[nH]c2c[c]ccc12; 5.043
C-H: C=Cc1[c]cc2c(C(N)=O)c[nH]c2c1 + [H]; 4.914
C-H: C=Cc1[c]c2[nH]cc(C(N)=O)c2cc1 + [H]; 4.913
C-H: C=Cc1c[c]c2c(C(N)=O)c[nH]c2c1 + [H]; 4.825
C-H: [CH]=Cc1ccc2c(C(N)=O)c[nH]c2c1 + [H]; 4.806
C-C: C=Cc1ccc2[c]c[nH]c2c1 + N[C]=O; 4.737
N-H: C=Cc1ccc2c(C([NH])=O)c[nH]c2c1 + [H]; 4.714
C-H: C=[C]c1ccc2c(C(N)=O)c[nH]c2c1 + [H]; 4.463
C-N: C=Cc1ccc2c([C]=O)c[nH]c2c1 + [NH2]; 4.172
N-H: C=Cc1ccc2c(c1)[N]C=C2C(N)=O + [H]; 3.954

C=Cc1ccc2c(C)c[nH]c2c1

C-H: C=Cc1ccc2c(C)[c][nH]c2c1 + [H]; 5.156
C-C: [CH]=C + Cc1c[nH]c2c[c]ccc12; 5.031
C-H: C=Cc1[c]c2[nH]cc(C)c2cc1 + [H]; 4.903
C-H: C=Cc1c[c]c2c(C)c[nH]c2c1 + [H]; 4.903
C-H: C=Cc1[c]cc2c(C)c[nH]c2c1 + [H]; 4.863
C-H: [CH]=Cc1ccc2c(C)c[nH]c2c1 + [H]; 4.803
C-C: C=Cc1ccc2[c]c[nH]c2c1 + [CH3]; 4.782
C-H: C=[C]c1ccc2c(C)c[nH]c2c1 + [H]; 4.449
C-H: [CH2]c1c[nH]c2cc(C=C)ccc12 + [H]; 3.865
N-H: C=Cc1ccc2c(c1)[N]C=C2C + [H]; 3.838

C=Cc1ccc2c(C=O)c[nH]c2c1

C-H: C=Cc1ccc2c(C=O)[c][nH]c2c1 + [H]; 5.183
C-C: [CH]=C + O=Cc1c[nH]c2c[c]ccc12; 5.041
C-H: C=Cc1c[c]c2c(C=O)c[nH]c2c1 + [H]; 4.956
C-H: C=Cc1[c]c2[nH]cc(C=O)c2cc1 + [H]; 4.925
C-H: C=Cc1[c]cc2c(C=O)c[nH]c2c1 + [H]; 4.875
C-H: [CH]=Cc1ccc2c(C=O)c[nH]c2c1 + [H]; 4.811
C-C: C=Cc1ccc2[c]c[nH]c2c1 + [CH]=O; 4.711
C-H: C=[C]c1ccc2c(C=O)c[nH]c2c1 + [H]; 4.469
N-H: C=Cc1ccc2c(c1)[N]C=C2C=O + [H]; 4.024
C-H: C=Cc1ccc2c([C]=O)c[nH]c2c1 + [H]; 3.904

C=Cc1ccc2c(CC)c[nH]c2c1

C-H: C=Cc1ccc2c(CC)[c][nH]c2c1 + [H]; 5.153
C-C: [CH]=C + CCc1c[nH]c2c[c]ccc12; 5.032
C-H: C=Cc1[c]cc2c(CC)c[nH]c2c1 + [H]; 4.909
C-H: C=Cc1[c]c2[nH]cc(CC)c2cc1 + [H]; 4.901
C-H: C=Cc1c[c]c2c(CC)c[nH]c2c1 + [H]; 4.872
C-H: [CH]=Cc1ccc2c(CC)c[nH]c2c1 + [H]; 4.803
C-C: C=Cc1ccc2[c]c[nH]c2c1 + [CH2]C; 4.731
C-H: C=[C]c1ccc2c(CC)c[nH]c2c1 + [H]; 4.450
C-H: [CH2]Cc1c[nH]c2cc(C=C)ccc12 + [H]; 4.385
N-H: C=Cc1ccc2c(c1)[N]C=C2CC + [H]; 3.842
C-H: C=Cc1ccc2c([CH]C)c[nH]c2c1 + [H]; 3.758
C-C: [CH2]c1c[nH]c2cc(C=C)ccc12 + [CH3]; 3.334

C=Cc1ccc2c(CO)c[nH]c2c1

C-H: C=Cc1ccc2c(CO)[c][nH]c2c1 + [H]; 5.168
C-C: [CH]=C + OCc1c[nH]c2c[c]ccc12; 5.029
C-H: C=Cc1c[c]c2c(CO)c[nH]c2c1 + [H]; 4.925
C-H: C=Cc1[c]cc2c(CO)c[nH]c2c1 + [H]; 4.911
C-H: C=Cc1[c]c2[nH]cc(CO)c2cc1 + [H]; 4.906
C-H: [CH]=Cc1ccc2c(CO)c[nH]c2c1 + [H]; 4.802
O-H: C=Cc1ccc2c(C[O])c[nH]c2c1 + [H]; 4.643
C-C: C=Cc1ccc2[c]c[nH]c2c1 + [CH2]O; 4.631
C-H: C=[C]c1ccc2c(CO)c[nH]c2c1 + [H]; 4.453
N-H: C=Cc1ccc2c(c1)[N]C=C2CO + [H]; 3.913
C-H: C=Cc1ccc2c([CH]O)c[nH]c2c1 + [H]; 3.679
C-O: [CH2]c1c[nH]c2cc(C=C)ccc12 + [OH]; 3.532